**Tautomers, calculated (isolated molecules, 298.15 K, ±0.5 kcal/mol)**

{"tautomer_a": "O=NCOc1ccccc1", "tautomer_b": "ON=COc1ccccc1", "delta_h_a_to_b_kcal_per_mol": -17.3, "delta_g_a_to_b_kcal_per_mol": -17.7}
{"tautomer_a": "C=C(O)C1C=C(C(C)C)N=N1", "tautomer_b": "CC(=O)c1cc(C(C)C)[nH]n1", "delta_h_a_to_b_kcal_per_mol": -41.1, "delta_g_a_to_b_kcal_per_mol": -41.7}
{"tautomer_a": "C=C(O)c1cc(C(C)C)[nH]n1", "tautomer_b": "CC(=O)c1cc(C(C)C)[nH]n1", "delta_h_a_to_b_kcal_per_mol": -10.4, "delta_g_a_to_b_kcal_per_mol": -11.2}
{"tautomer_a": "C=C(O)c1cc(C(C)C)n[nH]1", "tautomer_b": "CC(=O)c1cc(C(C)C)[nH]n1", "delta_h_a_to_b_kcal_per_mol": -12.1, "delta_g_a_to_b_kcal_per_mol": -12.7}
{"tautomer_a": "CC(=O)c1cc(C(C)C)n[nH]1", "tautomer_b": "CC(=O)c1cc(C(C)C)[nH]n1", "delta_h_a_to_b_kcal_per_mol": 1.1, "delta_g_a_to_b_kcal_per_mol": 1.0}
{"tautomer_a": "COc1cccc(C(=O)NC=[N+]([O-])O)c1", "tautomer_b": "COc1cccc(C(=O)NC[N+](=O)[O-])c1", "delta_h_a_to_b_kcal_per_mol": -10.6, "delta_g_a_to_b_kcal_per_mol": -10.2}
{"tautomer_a": "COc1cccc(C(O)=NC[N+](=O)[O-])c1", "tautomer_b": "COc1cccc(C(=O)NC[N+](=O)[O-])c1", "delta_h_a_to_b_kcal_per_mol": -13.1, "delta_g_a_to_b_kcal_per_mol": -13.6}
{"tautomer_a": "COc1cccc(C(O)=NC=[N+]([O-])O)c1", "tautomer_b": "COc1cccc(C(=O)NC[N+](=O)[O-])c1", "delta_h_a_to_b_kcal_per_mol": -16.5, "delta_g_a_to_b_kcal_per_mol": -17.0}
{"tautomer_a": "N=CC(O)CC(O)=CS", "tautomer_b": "NCC(O)=CC(=O)CS", "delta_h_a_to_b_kcal_per_mol": -13.9, "delta_g_a_to_b_kcal_per_mol": -14.6}
{"tautomer_a": "NCC(=O)CC(O)=CS", "tautomer_b": "NCC(O)=CC(=O)CS", "delta_h_a_to_b_kcal_per_mol": -8.1, "delta_g_a_to_b_kcal_per_mol": -7.3}
{"tautomer_a": "NC=C(O)C=C(O)CS", "tautomer_b": "NCC(O)=CC(=O)CS", "delta_h_a_to_b_kcal_per_mol": -10.8, "delta_g_a_to_b_kcal_per_mol": -11.0}
{"tautomer_a": "N=CC(O)CC(=O)CS", "tautomer_b": "NCC(O)=CC(=O)CS", "delta_h_a_to_b_kcal_per_mol": -7.9, "delta_g_a_to_b_kcal_per_mol": -8.1}